**Calculated bond lengths and angles of Nc1ccc([C@@H]2C[C@H]2/C=C\C(F)F)cc1 (gas phase, atoms numbered as in the SMILES, hydrogens last)**

{"bond": "N1-C2", "length_angstrom": 1.397}
{"bond": "C2:C3", "length_angstrom": 1.397}
{"bond": "C3:C4", "length_angstrom": 1.387}
{"bond": "C4:C5", "length_angstrom": 1.396}
{"bond": "C5-C6", "length_angstrom": 1.489}
{"bond": "C6-C7", "length_angstrom": 1.494}
{"bond": "C7-C8", "length_angstrom": 1.513}
{"bond": "C8-C9", "length_angstrom": 1.469}
{"bond": "C9=C10", "length_angstrom": 1.336}
{"bond": "C10-C11", "length_angstrom": 1.484}
{"bond": "C11-F12", "length_angstrom": 1.363}
{"bond": "C11-F13", "length_angstrom": 1.366}
{"bond": "C5:C14", "length_angstrom": 1.393}
{"bond": "C14:C15", "length_angstrom": 1.389}
{"bond": "C15:C2", "length_angstrom": 1.395}
{"bond": "C8-C6", "length_angstrom": 1.516}

{"angle": "N1-C2-C3", "value_degrees": 120.5}
{"angle": "N1-C2-C15", "value_degrees": 120.8}
{"angle": "C3-C2-C15", "value_degrees": 118.6}
{"angle": "C2-C3-C4", "value_degrees": 120.5}
{"angle": "C3-C4-C5", "value_degrees": 121.2}
{"angle": "C4-C5-C6", "value_degrees": 120.5}
{"angle": "C4-C5-C14", "value_degrees": 118.0}
{"angle": "C6-C5-C14", "value_degrees": 121.6}
{"angle": "C5-C6-C7", "value_degrees": 120.8}
{"angle": "C5-C6-C8", "value_degrees": 119.2}
{"angle": "C7-C6-C8", "value_degrees": 60.3}
{"angle": "C6-C7-C8", "value_degrees": 60.5}
{"angle": "C7-C8-C9", "value_degrees": 118.8}
{"angle": "C7-C8-C6", "value_degrees": 59.1}